Bond strengths, computed (isolated molecules, 298.15 K, ±0.02 eV):

**FC(F)(F)OCC(Br)C(F)(F)F**

| bond | radicals formed | bond dissociation enthalpy (eV) |
| --- | --- | --- |
| C-F | [F] (fluorine atom) + F[C](F)OCC(Br)C(F)(F)F | 5.557 |
| C-F | F[C](F)C(Br)COC(F)(F)F + [F] (fluorine atom) | 5.328 |
| C-O | F[C](F)F + [O]CC(Br)C(F)(F)F | 4.494 |
| C-H | FC(F)(F)OC[C](Br)C(F)(F)F + [H] (hydrogen atom) | 4.308 |
| C-H | FC(F)(F)O[CH]C(Br)C(F)(F)F + [H] (hydrogen atom) | 4.180 |
| C-O | [O]C(F)(F)F + [CH2]C(Br)C(F)(F)F | 4.067 |
| C-C | FC(F)(F)OC[CH]Br + F[C](F)F | 4.061 |
| C-C | [CH2]OC(F)(F)F + FC(F)(F)[CH]Br | 3.811 |
| C-Br | FC(F)(F)[CH]COC(F)(F)F + [Br] (bromine atom) | 2.935 |

**NC(=O)NC(=S)NCCl**

| bond | radicals formed | bond dissociation enthalpy (eV) |
| --- | --- | --- |
| N-H | [NH]C(=O)NC(=S)NCCl + [H] (hydrogen atom) | 4.776 |
| C-N | [NH2] (amino radical) + O=[C]NC(=S)NCCl | 4.375 |
| N-H | NC(=O)NC(=S)[N]CCl + [H] (hydrogen atom) | 4.352 |
| C-N | [NH]C(N)=O + S=[C]NCCl | 4.264 |
| C-H | NC(=O)NC(=S)N[CH]Cl + [H] (hydrogen atom) | 4.054 |
| C-N | NC(=O)N[C]=S + [NH]CCl | 4.034 |
| N-H | NC(=O)[N]C(=S)NCCl + [H] (hydrogen atom) | 3.991 |
| C-N | N[C]=O + [NH]C(=S)NCCl | 3.857 |
| C-N | [NH]C(=S)NC(N)=O + [CH2]Cl | 3.470 |
| C-Cl | [CH2]NC(=S)NC(N)=O + [Cl] (chlorine atom) | 3.294 |

**COC(=O)CC(=O)CC1CC1**

| bond | radicals formed | bond dissociation enthalpy (eV) |
| --- | --- | --- |
| C-H | COC(=O)CC(=O)CC1[CH]C1 + [H] (hydrogen atom) | 4.727 |
| C-H | COC(=O)CC(=O)C[C]1CC1 + [H] (hydrogen atom) | 4.591 |
| C-O | C[O] (methoxy radical) + O=[C]CC(=O)CC1CC1 | 4.343 |
| C-H | [CH2]OC(=O)CC(=O)CC1CC1 + [H] (hydrogen atom) | 4.337 |
| C-H | COC(=O)[CH]C(=O)CC1CC1 + [H] (hydrogen atom) | 4.026 |
| C-C | [CH2]C(=O)CC(=O)OC + [CH]1CC1 | 4.026 |
| C-O | [CH3] (methyl radical) + [O]C(=O)CC(=O)CC1CC1 | 3.839 |
| C-H | COC(=O)CC(=O)[CH]C1CC1 + [H] (hydrogen atom) | 3.805 |
| C-C | CO[C]=O + [CH2]C(=O)CC1CC1 | 3.763 |
| C-C | COC(=O)C[C]=O + [CH2]C1CC1 | 3.559 |
| C-C | [CH2]C(=O)OC + O=[C]CC1CC1 | 3.407 |

**CCC(Br)[Si](C)(C)C**

| bond | radicals formed | bond dissociation enthalpy (eV) |
| --- | --- | --- |
| C-H | [CH2]CC(Br)[Si](C)(C)C + [H] (hydrogen atom) | 4.413 |
| C-H | [CH2][Si](C)(C)C(Br)CC + [H] (hydrogen atom) | 4.378 |
| C-H | C[CH]C(Br)[Si](C)(C)C + [H] (hydrogen atom) | 4.087 |
| C-H | CC[C](Br)[Si](C)(C)C + [H] (hydrogen atom) | 4.048 |
| C-Si | CCC(Br)[Si](C)C + [CH3] (methyl radical) | 3.991 |
| C-Si | CC[CH]Br + C[Si](C)C | 3.868 |
| C-C | [CH3] (methyl radical) + [CH2]C(Br)[Si](C)(C)C | 3.749 |
| C-C | [CH2]C (ethyl radical) + C[Si](C)(C)[CH]Br | 3.658 |
| C-Br | CC[CH][Si](C)(C)C + [Br] (bromine atom) | 3.037 |

**CN(C)C(N)(C#N)Cc1ccc(C(F)(F)F)cc1**

| bond | radicals formed | bond dissociation enthalpy (eV) |
| --- | --- | --- |
| C-F | CN(C)C(N)(C#N)Cc1ccc([C](F)F)cc1 + [F] (fluorine atom) | 5.192 |
| C-H | CN(C)C(N)(C#N)Cc1c[c]c(C(F)(F)F)cc1 + [H] (hydrogen atom) | 4.948 |
| C-H | CN(C)C(N)(C#N)Cc1[c]cc(C(F)(F)F)cc1 + [H] (hydrogen atom) | 4.900 |
| C-C | CN(C)C(N)(C#N)Cc1cc[c]cc1 + F[C](F)F | 4.791 |
| C-C | CN(C)[C](N)Cc1ccc(C(F)(F)F)cc1 + [C]#N | 4.737 |
| C-C | [CH2]C(N)(C#N)N(C)C + FC(F)(F)c1cc[c]cc1 | 4.499 |
| N-H | CN(C)C([NH])(C#N)Cc1ccc(C(F)(F)F)cc1 + [H] (hydrogen atom) | 4.452 |
| C-H | [CH2]N(C)C(N)(C#N)Cc1ccc(C(F)(F)F)cc1 + [H] (hydrogen atom) | 4.026 |
| C-H | CN(C)C(N)(C#N)[CH]c1ccc(C(F)(F)F)cc1 + [H] (hydrogen atom) | 3.910 |
| C-N | [CH3] (methyl radical) + C[N]C(N)(C#N)Cc1ccc(C(F)(F)F)cc1 | 3.407 |
| C-N | CN(C)[C](C#N)Cc1ccc(C(F)(F)F)cc1 + [NH2] (amino radical) | 3.057 |
| C-N | C[N]C + N#C[C](N)Cc1ccc(C(F)(F)F)cc1 | 2.780 |
| C-C | CN(C)[C](N)C#N + [CH2]c1ccc(C(F)(F)F)cc1 | 2.575 |